Computed bond dissociation enthalpies (isolated molecules, 298.15 K, ±0.5 kcal/mol)

Nc1ncnc2cc(C(F)(F)F)ccc12

bond  radicals formed                     bond dissociation enthalpy (kcal/mol)
C-N   [NH2] + FC(F)(F)c1ccc2[c]ncnc2c1    107.2
C-C   Nc1ncnc2c[c]ccc12 + F[C](F)F        109.8
C-F   Nc1ncnc2cc([C](F)F)ccc12 + [F]      118.2
N-H   [NH]c1ncnc2cc(C(F)(F)F)ccc12 + [H]  99.1
C-H   Nc1n[c]nc2cc(C(F)(F)F)ccc12 + [H]   108.5
C-H   Nc1ncnc2[c]c(C(F)(F)F)ccc12 + [H]   116.8
C-H   Nc1ncnc2cc(C(F)(F)F)[c]cc12 + [H]   114.7
C-H   Nc1ncnc2cc(C(F)(F)F)c[c]c12 + [H]   111.5

CC(=O)c1ccnc(F)n1

bond  radicals formed              bond dissociation enthalpy (kcal/mol)
C-C   [CH3] + O=[C]c1ccnc(F)n1     90.2
C-C   C[C]=O + Fc1n[c]ccn1         93.2
C-F   CC(=O)c1ccn[c]n1 + [F]       129.3
C-H   [CH2]C(=O)c1ccnc(F)n1 + [H]  95.3
C-H   CC(=O)c1[c]cnc(F)n1 + [H]    117.9
C-H   CC(=O)c1c[c]nc(F)n1 + [H]    108.5

C1CC(C2CO2)=NN1

bond  radicals formed           bond dissociation enthalpy (kcal/mol)
C-C   [C]1=NNCC1 + [CH]1CO1     109.0
C-H   [CH]1CC(C2CO2)=NN1 + [H]  89.8
C-H   [CH]1CNN=C1C1CO1 + [H]    80.6
C-H   C1CC([C]2CO2)=NN1 + [H]   92.1
C-H   [CH]1OC1C1=NNCC1 + [H]    104.0
N-H   C1CC(C2CO2)=N[N]1 + [H]   84.2